Calculated conformers (gas phase, atoms numbered as in the SMILES, hydrogens last, ±0.4 kJ/mol)

N[C@H](CC(=O)c1ccccc1)c1csnn1

conformer: shape | ΔE (kJ/mol)
1: H17-N1-C2-C3 -179°; N1-C2-C3-C4 68°; C2-C3-C4-O5 0°; C3-C4-C6-C7 -179°; N1-C2-C12-C13 14°; hydrogen bond N1-H···O5 2.26 Å | 0.00
2: H17-N1-C2-C3 -172°; N1-C2-C3-C4 166°; C2-C3-C4-O5 -9°; C3-C4-C6-C7 -177°; N1-C2-C12-C13 -133° | 2.86
3: H17-N1-C2-C3 -33°; N1-C2-C3-C4 -47°; C2-C3-C4-O5 95°; C3-C4-C6-C7 -18°; N1-C2-C12-C13 13° | 5.12
4: H17-N1-C2-C3 -172°; N1-C2-C3-C4 -63°; C2-C3-C4-O5 6°; C3-C4-C6-C7 -1°; N1-C2-C12-C13 7°; hydrogen bond N1-H···O5 2.22 Å | 5.13
5: H17-N1-C2-C3 60°; N1-C2-C3-C4 65°; C2-C3-C4-O5 2°; C3-C4-C6-C7 -177°; N1-C2-C12-C13 -74° | 7.86

N[C@H](C[C@]12COC[C@H]1NCN2)c1c(F)csc1OC(F)(F)F

1: H23-N1-C2-C3 -175°; N1-C2-C3-C4 82°; C2-C3-C4-C5 176°; N1-C2-C12-C13 62°; S16-C17-O18-C19 -88°; hydrogen bond N11-H···N1 2.10 Å | 0.00
2: H23-N1-C2-C3 66°; N1-C2-C3-C4 77°; C2-C3-C4-C5 177°; N1-C2-C12-C13 56°; S16-C17-O18-C19 82°; hydrogen bond N11-H···N1 2.07 Å | 0.00
3: H23-N1-C2-C3 66°; N1-C2-C3-C4 168°; C2-C3-C4-C5 -57°; N1-C2-C12-C13 60°; S16-C17-O18-C19 -89° | 3.78
4: H23-N1-C2-C3 60°; N1-C2-C3-C4 170°; C2-C3-C4-C5 -58°; N1-C2-C12-C13 -125°; S16-C17-O18-C19 -62° | 11.72
5: H23-N1-C2-C3 73°; N1-C2-C3-C4 71°; C2-C3-C4-C5 -70°; N1-C2-C12-C13 -80°; S16-C17-O18-C19 -66° | 14.73

N[C@H](C/C=N/C1CCCCC1)[C@H](NC=O)c1cc([N+](=O)[O-])on1

1: H24-N1-C2-C3 -44°; N1-C2-C3-C4 -177°; C2-C3-C4-N5 -97°; C4-N5-C6-C7 -120°; N1-C2-C12-N13 53°; N5 on C6 equatorial | 0.00
2: H24-N1-C2-C3 78°; N1-C2-C3-C4 -61°; C2-C3-C4-N5 -93°; C4-N5-C6-C7 -111°; N1-C2-C12-N13 -51°; N5 on C6 equatorial | 0.69
3: H24-N1-C2-C3 -164°; N1-C2-C3-C4 -50°; C2-C3-C4-N5 -135°; C4-N5-C6-C7 -138°; N1-C2-C12-N13 -166°; N5 on C6 equatorial | 6.59
4: H24-N1-C2-C3 -169°; N1-C2-C3-C4 -47°; C2-C3-C4-N5 -91°; C4-N5-C6-C7 -117°; N1-C2-C12-N13 59°; N5 on C6 equatorial; hydrogen bond N13-H···N5 2.18 Å | 16.76
5: H24-N1-C2-C3 56°; N1-C2-C3-C4 61°; C2-C3-C4-N5 103°; C4-N5-C6-C7 -125°; N1-C2-C12-N13 57°; N5 on C6 equatorial | 19.23